## Calculated conformers (gas phase, atoms numbered as in the SMILES, hydrogens last, machine-learned potential, ±0.4 kJ/mol)

### FC/C=C\C=C/c1ccc(C(F)(F)F)cc1

{"conformer": "1", "shape": "F1-C2-C3-C4 -126°; C3-C4-C5-C6 -170°; C5-C6-C7-C8 40°; C9-C10-C11-F12 -19°", "relative_energy_kj_per_mol": 0.0}
{"conformer": "2", "shape": "F1-C2-C3-C4 -9°; C3-C4-C5-C6 172°; C5-C6-C7-C8 141°; C9-C10-C11-F12 12°", "relative_energy_kj_per_mol": 3.9}
{"conformer": "3", "shape": "F1-C2-C3-C4 -141°; C3-C4-C5-C6 -48°; C5-C6-C7-C8 -41°; C9-C10-C11-F12 149°", "relative_energy_kj_per_mol": 6.0}
{"conformer": "4", "shape": "F1-C2-C3-C4 -120°; C3-C4-C5-C6 56°; C5-C6-C7-C8 -141°; C9-C10-C11-F12 158°", "relative_energy_kj_per_mol": 12.5}

### FC/C=C/C=C/c1ccc(Cl)cc1

{"conformer": "1", "shape": "F1-C2-C3-C4 120°; C3-C4-C5-C6 -179°; C5-C6-C7-C8 -175°", "relative_energy_kj_per_mol": 0.0}
{"conformer": "2", "shape": "F1-C2-C3-C4 1°; C3-C4-C5-C6 34°; C5-C6-C7-C8 -167°", "relative_energy_kj_per_mol": 13.6}